Relaxed molecules, calculated positions (bohr). Atoms in the order of the SMILES, hydrogens last

atom x y z
F1 2.919 1.180 4.679
C2 3.031 -1.235 3.925
F3 4.111 -2.549 5.794
F4 4.561 -1.353 1.939
C5 0.408 -2.215 3.420
O6 0.137 -4.089 1.535
C7 -1.018 -1.662 1.115
C8 -0.114 -0.079 -1.035
C9 -0.825 2.756 -0.988
C10 -1.255 2.598 -3.871
C11 -1.541 -0.291 -3.577
H12 -0.605 -2.554 5.168
H13 -3.059 -1.710 1.333
H14 1.904 -0.322 -1.322
H15 -2.608 3.044 0.009
H16 0.572 4.075 -0.264
H17 0.462 3.073 -4.902
H18 -2.831 3.646 -4.668
H19 -0.742 -1.508 -5.024
H20 -3.512 -0.814 -3.264

Bonds of each atom but hydrogen, with their lengths:
F1: C2 2.532
C2: F1 2.532, F3 2.527, F4 2.510, C5 2.845
F3: C2 2.527
F4: C2 2.510
C5: C2 2.845, O6 2.672, C7 2.766, H12 2.049
O6: C5 2.672, C7 2.720
C7: C5 2.766, O6 2.720, C8 2.819, H13 2.053
C8: C7 2.819, C9 2.923, C11 2.923, H14 2.053
C9: C8 2.923, C10 2.919, H15 2.063, H16 2.053
C10: C9 2.919, C11 2.918, H17 2.058, H18 2.054
C11: C8 2.923, C10 2.918, H19 2.053, H20 2.063

SMILES: FC(F)(F)[C@@H]1O[C@@H]1C1CCC1

atom x y z
S1 2.255 0.609 4.096
N2 0.728 0.341 1.315
C3 -1.860 0.268 1.016
C4 -2.363 0.056 -1.511
C5 0.000 -0.001 -2.806
C6 1.866 0.179 -1.024
H7 2.484 -1.865 4.615
H8 -3.078 0.385 2.638
H9 -4.214 -0.034 -2.348
H10 0.286 -0.149 -4.812
H11 3.891 0.211 -1.178

Bonds of each atom but hydrogen, with their lengths:
S1: N2 3.184, H7 2.538
N2: S1 3.184, C3 2.606, C6 2.606
C3: N2 2.606, C4 2.585, H8 2.032
C4: C3 2.585, C5 2.695, H9 2.033
C5: C4 2.695, C6 2.586, H10 2.032
C6: N2 2.606, C5 2.586, H11 2.031

Aromatic bonds: N2:C3, N2:C6, C3:C4, C4:C5, C5:C6

SMILES: Sn1cccc1